Calculated heats of reaction (gas phase, 298.15 K, ±2 to 5 kJ/mol)

| reaction | reaction enthalpy (kJ/mol) | Gibbs energy of reaction (kJ/mol) |
| --- | --- | --- |
| COc1cc(C(C)(CO)CS)nnc1NO + Cc1ccccc1 (toluene) = COc1cc(C(C)(CS)C(O)c2ccccc2)nnc1NO + C (methane) | -22 | -5 |
| C#Cc1nc(Br)c([N+](=O)[O-])[nH]1 + O (water) = C#Cc1nc(Br)c[nH]1 + O[N+](=O)[O-] (nitric acid) | 102 | 97 |
| O=C1OC=CC1F + Br (hydrogen bromide) = O=C1OC(Br)CC1F | -74 | -29 |